Distorted molecules: calculated positions (Å) and forces (eV/Å, ±0.009); atoms in the order of the SMILES, hydrogens last

## COc1ccc(/C=C/C=N/C(F)F)cc1

Energy above the relaxed shape: 0.445 eV

Positions:
C1 4.581 -1.616 -2.144
O2 4.061 -1.507 -0.832
C3 2.902 -1.066 -0.717
C4 1.998 -0.630 -1.772
C5 0.714 -0.157 -1.516
C6 0.207 -0.068 -0.222
C7 -1.147 0.431 -0.023
C8 -1.788 0.597 1.149
C9 -3.141 1.106 1.186
N10 -3.751 1.268 2.298
C11 -5.079 1.759 2.271
F12 -5.486 2.227 1.054
F13 -5.171 2.803 3.122
C14 1.036 -0.472 0.837
C15 2.309 -0.943 0.601
H16 4.639 -0.640 -2.627
H17 3.973 -2.289 -2.751
H18 5.579 -2.027 -2.036
H19 2.352 -0.682 -2.790
H20 0.093 0.149 -2.349
H21 -1.684 0.695 -0.930
H22 -1.331 0.368 2.102
H23 -3.610 1.342 0.231
H24 -5.785 0.993 2.581
H25 0.679 -0.419 1.855
H26 2.951 -1.258 1.412

Forces:
C1 0.417 -0.167 -0.266
O2 4.468 -1.688 -0.598
C3 -8.048 3.057 0.898
C4 1.666 -0.703 0.675
C5 0.340 -0.152 0.217
C6 -0.146 0.052 0.056
C7 0.073 -0.025 -0.011
C8 -0.041 0.023 -0.004
C9 0.044 -0.017 0.029
N10 -0.048 0.004 -0.004
C11 0.072 0.007 0.002
F12 -0.013 0.001 -0.018
F13 -0.007 0.015 0.011
C14 0.171 -0.041 -0.377
C15 1.326 -0.447 -0.866
H16 -0.055 0.004 0.081
H17 -0.028 0.036 0.090
H18 -0.014 0.008 -0.007
H19 -0.136 0.062 -0.134
H20 0.049 -0.017 -0.010
H21 -0.005 -0.001 -0.001
H22 -0.002 -0.004 -0.003
H23 -0.003 0.007 -0.010
H24 -0.024 -0.025 0.007
H25 0.041 -0.016 0.031
H26 -0.102 0.026 0.210

## O=[N+]([O-])N1CCN(F)CC1

Energy above the relaxed shape: 3.776 eV

Positions:
O1 -1.539 -1.885 -2.021
N2 -1.139 -0.669 -1.862
O3 -1.365 0.332 -2.696
N4 -0.344 -0.348 -0.923
C5 -0.491 -1.190 0.340
C6 0.650 -0.783 1.114
N7 0.535 0.616 1.624
F8 1.738 0.798 2.486
C9 0.839 1.299 0.578
C10 -0.401 1.145 -0.643
H11 -0.244 -2.211 -0.099
H12 -1.421 -1.097 0.717
H13 0.577 -1.464 2.108
H14 1.709 -1.093 0.900
H15 1.805 1.100 -0.021
H16 0.772 2.366 0.690
H17 -0.128 1.569 -1.420
H18 -1.249 1.539 -0.170

Forces:
O1 0.983 3.431 0.546
N2 -3.245 -0.617 -6.351
O3 -0.252 -3.486 1.640
N4 -0.024 1.908 4.431
C5 4.056 -1.455 -5.562
C6 1.744 -2.489 7.313
N7 -0.056 -4.749 3.824
F8 -0.837 -0.382 -0.217
C9 0.475 5.503 -9.336
C10 2.101 -5.896 8.798
H11 -0.859 0.979 1.114
H12 -2.881 0.275 1.485
H13 -0.160 1.453 -1.744
H14 -1.118 0.866 -1.092
H15 -1.125 -0.191 1.185
H16 0.265 0.628 0.538
H17 2.607 4.313 -6.804
H18 -1.674 -0.092 0.235

## C=C[C@H](S/C=C/c1ccc(OC)cc1)C(N)=O

Energy above the relaxed shape: 1.038 eV

Positions:
C1 0.016 -3.226 -5.153
C2 0.877 -2.871 -4.204
C3 0.451 -2.378 -2.854
S4 1.137 -0.705 -2.636
C5 0.558 -0.346 -1.022
C6 0.227 0.898 -0.652
C7 -0.162 1.325 0.692
C8 -0.276 0.444 1.779
C9 -0.657 0.895 3.025
C10 -0.978 2.292 3.383
O11 -1.295 2.592 4.495
C12 -1.549 3.962 4.740
C13 -0.828 3.144 2.172
C14 -0.446 2.669 0.917
C15 0.902 -3.357 -1.768
N16 2.218 -3.307 -1.441
O17 0.121 -4.154 -1.291
H18 -1.052 -3.166 -4.993
H19 0.360 -3.590 -6.110
H20 1.945 -2.941 -4.376
H21 -0.635 -2.333 -2.795
H22 0.544 -1.176 -0.324
H23 0.252 1.679 -1.404
H24 -0.067 -0.609 1.650
H25 -0.747 0.217 3.862
H26 -2.385 4.323 4.137
H27 -0.665 4.569 4.532
H28 -1.801 4.037 5.791
H29 -1.035 4.194 2.300
H30 -0.367 3.369 0.095
H31 2.537 -3.906 -0.702
H32 2.760 -2.500 -1.695

Forces:
C1 -0.048 -0.013 -0.052
C2 0.021 0.010 0.047
C3 -0.010 0.024 -0.010
S4 0.017 -0.017 -0.007
C5 0.005 -0.073 -0.012
C6 -0.039 0.072 0.087
C7 0.049 -0.058 -0.154
C8 -0.117 0.491 0.136
C9 -0.659 1.516 1.656
C10 3.794 -3.868 -13.065
O11 -2.292 2.415 7.934
C12 -0.212 0.559 0.557
C13 -0.560 -0.397 2.582
C14 -0.090 -0.289 0.552
C15 0.024 0.035 -0.013
N16 0.003 -0.028 0.012
O17 -0.028 -0.041 0.019
H18 0.016 -0.001 0.002
H19 -0.001 0.003 0.006
H20 0.006 -0.003 -0.005
H21 0.009 -0.002 0.000
H22 0.012 0.007 -0.007
H23 0.003 0.004 -0.012
H24 -0.021 0.021 0.070
H25 0.070 -0.348 -0.050
H26 0.056 -0.146 -0.029
H27 -0.008 -0.158 -0.040
H28 -0.004 0.012 -0.001
H29 0.027 0.188 -0.246
H30 -0.021 0.057 0.053
H31 -0.009 0.010 -0.011
H32 0.006 0.019 -0.002

## C=CC[C@H]1C[C@@H]1c1ccncc1

Energy above the relaxed shape: 7.492 eV

Positions:
C1 3.254 1.948 -1.554
C2 2.497 1.229 -0.726
C3 2.318 -0.289 -0.847
C4 0.703 -0.642 -0.614
C5 0.451 -2.099 -0.404
C6 0.142 -0.813 0.625
C7 -1.275 -0.118 0.660
C8 -1.600 0.363 2.023
C9 -2.923 0.716 2.330
N10 -3.900 0.703 1.320
C11 -3.435 0.204 0.091
C12 -2.188 -0.295 -0.101
H13 3.486 1.429 -2.676
H14 3.271 2.897 -1.774
H15 2.192 1.606 0.012
H16 2.784 -1.095 -0.197
H17 2.508 -0.817 -1.862
H18 0.067 -0.306 -1.339
H19 -0.542 -2.547 -0.644
H20 1.172 -2.617 0.042
H21 0.834 -0.688 1.660
H22 -0.701 0.549 2.922
H23 -2.969 1.502 3.300
H24 -4.305 0.160 -0.516
H25 -1.930 -0.790 -1.062

Forces:
C1 -0.539 -6.477 -4.495
C2 5.732 -6.669 -9.760
C3 -2.887 -2.236 -1.062
C4 6.255 -0.689 -3.279
C5 -4.711 3.143 0.740
C6 -1.077 0.827 4.280
C7 10.637 -0.546 13.325
C8 1.604 0.783 1.314
C9 1.258 3.016 -0.014
N10 2.508 -0.681 -0.471
C11 -3.759 1.401 4.304
C12 -6.934 -2.225 -10.442
H13 -0.099 0.826 3.290
H14 0.224 5.297 0.327
H15 -4.749 5.297 10.693
H16 0.036 1.848 0.138
H17 -0.034 1.750 1.137
H18 -1.157 1.534 -1.850
H19 1.299 0.213 -0.169
H20 2.705 -2.458 1.391
H21 -2.110 -0.472 -3.048
H22 -2.735 -0.726 -2.953
H23 -0.839 -2.750 -2.447
H24 0.057 -0.291 -1.284
H25 -0.684 0.287 0.337

## CN(C)C[C@](O)(C#N)c1ccc([N+](=O)[O-])cc1

Energy above the relaxed shape: 8.632 eV

Positions:
C1 2.155 -2.511 1.645
N2 2.125 -0.983 1.536
C3 2.796 -0.231 2.386
C4 0.910 -0.567 0.877
C5 0.889 0.475 -0.169
O6 1.889 -0.071 -1.098
C7 1.363 1.786 0.297
N8 1.723 2.862 0.652
C9 -0.481 0.519 -0.799
C10 -0.812 0.020 -1.943
C11 -2.077 0.092 -2.543
C12 -2.983 0.756 -1.900
N13 -4.285 0.723 -2.413
O14 -4.580 0.273 -3.413
O15 -5.178 1.673 -1.929
C16 -2.681 1.574 -0.779
C17 -1.352 1.398 -0.369
H18 1.383 -2.676 2.603
H19 1.484 -3.113 1.071
H20 2.934 -2.673 1.768
H21 2.166 -0.348 3.429
H22 2.756 0.800 2.058
H23 3.800 -0.475 2.541
H24 0.369 -1.281 0.699
H25 0.262 -0.042 1.823
H26 2.478 -0.641 -0.588
H27 -0.018 -0.734 -2.410
H28 -2.235 -0.623 -3.396
H29 -3.459 2.200 -0.311
H30 -1.136 2.087 0.554

Forces:
C1 -24.392 7.729 0.967
N2 -2.239 -5.450 -7.893
C3 -1.702 2.432 5.016
C4 3.066 8.904 8.692
C5 2.537 -1.885 -1.671
O6 -0.971 1.066 -0.718
C7 0.795 3.312 0.809
N8 -0.990 -3.117 -0.970
C9 3.353 1.432 1.429
C10 2.107 -5.942 -5.804
C11 3.839 -3.975 -2.282
C12 -2.352 2.669 3.005
N13 -4.578 8.229 4.364
O14 -0.512 -4.508 -5.578
O15 3.143 -2.990 0.219
C16 0.542 -1.334 -0.854
C17 -4.327 5.903 5.938
H18 2.541 0.036 -0.991
H19 0.606 0.266 -1.869
H20 21.982 -5.992 3.592
H21 1.719 0.847 -1.265
H22 0.055 0.251 0.344
H23 1.462 -0.667 0.271
H24 -5.354 -7.791 -2.676
H25 0.913 -0.987 -1.937
H26 -0.082 0.209 0.371
H27 -1.814 1.831 0.655
H28 -0.232 1.326 0.874
H29 0.855 -0.388 -0.354
H30 0.030 -1.419 -1.689

## C=C[C@H](N/C=C\CCO)B(O)O

Energy above the relaxed shape: 6.414 eV

Positions:
C1 1.790 -2.012 -1.802
C2 0.946 -1.167 -1.438
C3 1.451 0.225 -0.761
N4 0.365 0.629 0.279
C5 0.588 -0.299 1.502
C6 -0.520 -0.105 2.347
C7 -1.733 0.600 2.086
C8 -2.783 -0.026 1.519
O9 -2.338 -0.102 0.004
B10 1.558 1.457 -1.830
O11 1.919 1.139 -3.062
O12 1.447 2.646 -1.350
H13 2.860 -2.074 -1.605
H14 1.492 -2.997 -2.281
H15 0.015 -1.169 -1.599
H16 2.480 -0.003 -0.410
H17 -0.374 0.780 -0.107
H18 1.360 -0.800 1.544
H19 -0.308 -0.879 3.241
H20 -2.237 0.709 3.255
H21 -1.596 1.717 1.822
H22 -2.967 -1.073 1.815
H23 -3.796 0.533 1.576
H24 -3.071 -0.392 -0.455
H25 2.064 0.119 -3.288
H26 1.085 2.754 -0.534

Forces:
C1 3.435 -6.779 -2.380
C2 4.736 6.861 3.550
C3 -3.003 -0.955 -1.080
N4 16.715 -4.457 6.478
C5 -13.759 9.650 -2.337
C6 6.323 -5.494 1.148
C7 1.457 5.626 7.433
C8 -5.186 -2.568 -5.966
O9 0.974 0.838 3.247
B10 0.471 -4.657 1.652
O11 1.023 -2.561 -3.052
O12 1.072 3.253 -3.418
H13 -0.165 0.819 0.174
H14 0.036 1.298 0.393
H15 -7.011 -0.435 -1.232
H16 -0.771 0.481 0.647
H17 -11.209 1.155 -4.971
H18 7.471 -4.758 0.606
H19 -1.481 2.074 -1.395
H20 1.367 0.133 -2.500
H21 -0.098 -1.871 -0.089
H22 0.289 0.484 0.086
H23 1.744 -0.702 -0.207
H24 -2.319 -0.959 -1.593
H25 -0.734 3.540 1.289
H26 -1.375 -0.017 3.518

## OCCSCc1ccco1

Energy above the relaxed shape: 2.880 eV

Positions:
O1 -2.349 -2.515 0.485
C2 -1.814 -1.557 -0.428
C3 -0.351 -1.747 -0.663
S4 0.571 -1.990 0.746
C5 0.495 -0.157 1.584
C6 0.809 0.888 0.595
C7 0.028 1.800 -0.267
C8 1.021 2.591 -0.867
C9 2.094 1.973 -0.656
O10 2.078 1.079 0.356
H11 -1.770 -2.679 1.072
H12 -2.578 -1.389 -1.276
H13 -1.938 -0.557 0.185
H14 -0.024 -0.873 -1.273
H15 -0.330 -2.675 -1.203
H16 -0.545 -0.083 1.901
H17 1.136 -0.162 2.411
H18 -0.863 2.100 -0.055
H19 0.935 3.429 -1.503
H20 3.101 2.271 -0.972

Forces:
O1 -6.772 1.375 -7.564
C2 -2.743 3.072 2.722
C3 -1.575 1.077 -2.628
S4 1.593 1.301 2.742
C5 -1.964 -1.164 -2.337
C6 -3.690 1.318 -0.840
C7 5.640 -3.271 2.914
C8 -4.826 1.289 -1.875
C9 8.785 -0.327 1.025
O10 1.064 -0.619 -1.495
H11 6.627 -1.787 6.617
H12 1.733 -0.879 0.887
H13 0.359 -1.199 -1.375
H14 0.162 -0.814 0.185
H15 0.827 -0.474 -0.631
H16 0.171 0.075 0.087
H17 1.058 -0.245 0.987
H18 -5.636 1.179 0.907
H19 -0.328 0.496 -0.548
H20 -0.482 -0.406 0.219